Calculated proton affinities of O=CC(O)C(O)[SiH3] (gas phase, 298.15 K, from a machine-learned potential, ±0.019 eV)

ion formed: atom | proton affinity (eV)
O=CC(O)C([OH2+])[SiH3]: O | 8.363
OC([SiH3])C(O)C=[OH+]: O | 8.293
O=CC([OH2+])C(O)[SiH3]: O | 8.274